**Electron affinities of radicals (computed, gas phase, 298.15 K, ±0.5 kcal/mol)**

radical,anion,electron affinity (kcal/mol)
CCCC=CC(=O)O[O],CCCC=CC(=O)O[O-],54.8